## Bonds broken and formed, computed (gas phase, 298.15 K, bond dissociation enthalpies in kJ/mol, machine-learned potential, ±2 kJ/mol)

CN(C)C(O)C(=O)OCC(=O)O + ClCl (chlorine) -> CN(CCl)C(O)C(=O)OCC(=O)O + Cl (hydrogen chloride): ΔH -138.5 kJ/mol
  broken: C-H in CN(C)C(O)C(=O)OCC(=O)O 395.6, Cl-Cl in ClCl (chlorine) 242.0
  formed: C-Cl in CN(CCl)C(O)C(=O)OCC(=O)O 345.0, H-Cl in Cl (hydrogen chloride) 431.1